A relaxed molecule: calculated positions (Å); atoms in the order of the SMILES, hydrogens last

atom x y z
C1 1.011 0.046 2.359
C2 1.617 0.000 1.175
C3 1.437 -1.098 0.173
N4 0.538 -2.118 0.614
S5 1.023 -0.333 -1.482
C6 -0.439 0.478 -1.055
C7 -1.283 1.010 -1.942
N8 -2.464 1.702 -1.471
O9 -3.182 2.184 -2.339
O10 -2.682 1.764 -0.268
H11 0.364 -0.748 2.699
H12 1.178 0.879 3.026
H13 2.277 0.800 0.866
H14 2.403 -1.551 -0.053
H15 0.459 -2.854 -0.073
H16 -0.389 -1.748 0.783
H17 -0.669 0.582 0.000
H18 -1.199 1.004 -3.014

Bonds of each atom but hydrogen, with their lengths:
C1: C2 1.331, H11 1.079, H12 1.080
C2: C1 1.331, C3 1.497, H13 1.082
C3: C2 1.497, N4 1.429, S5 1.870, H14 1.091
N4: C3 1.429, H15 1.010, H16 1.012
S5: C3 1.870, C6 1.726
C6: S5 1.726, C7 1.335, H17 1.085
C7: C6 1.335, N8 1.448, H18 1.075
N8: C7 1.448, O9 1.225, O10 1.224
O9: N8 1.225
O10: N8 1.224

Double bonds: C1=C2, C6=C7, N8=O9

C3 [C@@H]: H14, N4, S5 clockwise seen from C2
C6=C7 E: S5 and N8 on opposite sides

SMILES: C=C[C@@H](N)S/C=C/[N+](=O)[O-]